**Calculated geometry (isolated molecules, Å, at the energy minimum)**

**CC(C)[C@@H](Cl)Cc1ccco1, C9H13ClO**

Rotational constants (GHz): 1.688, 0.553, 0.509

24
C9H13ClO
C -0.6904 0.9382 -0.7954
H -1.2639 -0.4710 -3.1735
C -0.3393 -0.7207 -2.6545
O 1.6743 1.3916 0.9701
C 0.5187 0.7922 1.3809
C -1.5865 -1.4396 -0.5963
H 3.6726 1.2079 1.4770
C 2.2102 -0.1063 2.5350
H -0.8661 2.3071 0.8393
C -0.7255 1.2343 0.7029
H 2.7896 -0.7002 3.2184
H 0.1054 1.5211 -1.2558
C -0.4955 -0.5334 -1.1513
C 0.7910 -0.1338 2.3343
H 0.4521 -0.8073 -0.6750
H -1.5757 0.7336 1.1625
H -0.0904 -1.7566 -2.8819
H -2.5612 -1.1569 -0.9929
H -1.6339 -1.4055 0.4914
C 2.6887 0.8315 1.6851
H 0.4541 -0.0864 -3.0510
H -1.3905 -2.4714 -0.8856
H 0.0704 -0.7585 2.8321
Cl -2.2080 1.5900 -1.5159

**C=C[C@@]1(NOCCO)OC[C@@H]2CC[C@H]21, C10H17NO3**

Rotational constants (GHz): 1.008, 0.486, 0.434

31
C10H17NO3
H 2.9716 -0.6561 1.8580
H -0.8018 -0.3546 2.2172
C -3.2319 0.3908 0.0159
H 1.7949 0.3654 3.8644
H -3.4719 -0.6546 -0.1139
N -0.1697 0.0408 1.5263
C -0.8011 -0.1651 0.2303
H 1.3979 1.4829 -2.0475
H 0.5033 1.7716 2.3931
H 0.0894 -2.7480 -0.9791
H -4.0362 1.1117 -0.0008
H 2.2789 0.6628 0.8821
C -1.9723 0.7767 0.2000
O 0.9979 -0.7795 1.6486
C 0.4711 0.9198 -2.1129
C -0.8119 -2.1548 -1.1445
C 0.1310 -0.0481 -0.9562
C -0.5602 -0.9227 -1.9746
H -1.7245 1.8221 0.3414
H -1.6273 -2.7974 -1.4689
O 1.3057 2.0965 2.8194
O -1.2327 -1.5456 0.1095
C 2.1180 0.9529 2.9982
H 1.0567 -0.5548 -0.6749
H -0.3576 1.5830 -2.3558
C 0.4398 -0.3610 -3.0163
H 0.0955 -0.2579 -4.0414
H 3.1289 1.3116 3.1934
H -1.5294 -0.4687 -2.2002
C 2.1472 0.0532 1.7813
H 1.4008 -0.8726 -2.9921

**C#CC(O)(O)Cc1ccc(F)cc1, C10H9FO2**

Rotational constants (GHz): 2.424, 0.385, 0.367

22
C10H9FO2
O 1.1642 1.6028 -1.1256
C -0.8898 -1.0521 1.1575
C -0.9232 2.4243 -1.8949
F 1.4020 -3.0512 3.0957
C -0.3878 -1.8270 2.1997
H -1.7494 0.0938 -1.0488
H -0.1921 1.4750 1.0020
H -1.9046 -0.6807 1.2145
C 1.1920 -1.2505 -0.0217
H 1.8074 -1.0174 -0.8789
C -0.6611 0.1130 -1.0601
H -1.9673 3.6863 -3.4604
C -1.4763 3.0907 -2.7312
O -0.5461 2.0951 0.3536
C 1.7099 -2.0268 1.0063
H -0.9831 -2.0681 3.0675
H 1.4468 2.5176 -1.0371
C -0.2271 1.5778 -0.9101
H 2.7154 -2.4186 0.9705
C 0.9063 -2.2984 2.1001
C -0.1125 -0.7547 0.0381
H -0.3238 -0.2309 -2.0365

**C#CCC[C@@H](O)[C@@H](O)C=C, C8H12O2**

Rotational constants (GHz): 2.285, 0.648, 0.548

22
C8H12O2
H -2.7154 -1.5962 -1.2162
C 1.6872 0.1769 1.6085
C -1.9064 -1.4203 -1.9138
H -1.7469 -2.1600 -2.6847
H 2.9643 -2.7951 3.4605
H 0.7761 -0.9372 0.0046
H 0.5296 2.2461 -1.3309
O -1.6985 1.9580 -1.3686
H 1.4049 0.9544 2.3214
O 0.9350 1.5315 -0.8307
C 2.6028 -1.9475 2.9342
H -2.1160 0.3887 -0.0708
C -1.1343 -0.3391 -1.8136
H -0.2981 -0.6291 1.3613
H -0.3219 -0.1688 -2.5100
C 2.2035 -0.9777 2.3397
H 2.4721 0.5943 0.9792
H -2.3667 1.7841 -2.0345
C 0.4832 -0.1873 0.7401
H -0.3467 1.7889 0.7654
C -1.3351 0.7105 -0.7681
C -0.0729 1.0247 0.0269

**CC(=O)c1ccc(OCS(N)(=O)=O)[nH]1, C7H10N2O4S**

Rotational constants (GHz): 1.301, 0.335, 0.285

24
C7H10N2O4S
H -4.0513 0.9694 -0.1444
O 1.2473 -1.3590 -2.5046
H 3.7650 -2.2008 -0.8360
S -2.2455 2.2382 -0.4532
C -0.0949 -0.0202 1.1161
O -1.8938 1.2286 -1.4041
C -1.1361 2.0752 0.9431
H -4.3527 2.6162 0.1277
C 1.2640 -1.1923 -0.1835
C 0.7976 -0.6457 1.9587
H 0.8103 -0.5618 3.0303
H -1.4937 2.7650 1.7038
O -2.2597 3.6238 -0.7883
H 2.4849 -2.0098 1.4431
N -3.6953 1.8536 0.1842
H 3.2732 -2.8407 -2.4238
H -0.3365 -0.0503 -0.9846
H 2.6568 -3.5652 -0.9231
C 1.6601 -1.3953 1.1262
C 2.9469 -2.6341 -1.4098
O -1.1482 0.7709 1.4629
C 1.7718 -1.6930 -1.4548
N 0.1808 -0.3473 -0.1684
H -0.1511 2.3746 0.5826